Calculated proton affinities of CS(=O)(=O)NCC(F)(F)F (gas phase, 298.15 K, from a machine-learned potential, ±2 kJ/mol):

ion formed: atom | proton affinity (kJ/mol)
CS(=O)(=[OH+])NCC(F)(F)F: O | 787